Relaxed molecules: calculated positions (Å); atoms in the order of the SMILES, hydrogens last

## C=CN(C)CNC(C)=O

atom x y z
C1 -1.233 1.195 -2.494
C2 -1.610 0.750 -1.288
N3 -1.236 -0.441 -0.686
C4 -0.224 -1.226 -1.362
C5 -1.128 -0.404 0.751
N6 0.062 0.261 1.249
C7 1.179 -0.433 1.613
C8 2.359 0.409 2.028
O9 1.217 -1.650 1.632
H10 -0.535 0.662 -3.121
H11 -1.658 2.111 -2.874
H12 -2.311 1.329 -0.697
H13 0.718 -0.676 -1.475
H14 -0.582 -1.500 -2.353
H15 -0.030 -2.125 -0.784
H16 -2.005 0.108 1.144
H17 -1.097 -1.419 1.136
H18 0.133 1.257 1.149
H19 3.249 0.024 1.540
H20 2.238 1.463 1.789
H21 2.496 0.303 3.103

## COC[C@](O)(Cc1ccc([N+](=O)[O-])cc1)OC

atom x y z
C1 0.877 -2.787 -2.345
O2 1.474 -1.504 -2.467
C3 1.207 -0.642 -1.381
C4 0.021 0.265 -1.701
O5 0.147 0.745 -3.008
C6 -0.026 1.495 -0.790
C7 0.034 1.167 0.677
C8 -1.039 0.554 1.330
C9 -0.969 0.241 2.679
C10 0.193 0.546 3.371
N11 0.278 0.214 4.798
O12 -0.698 -0.307 5.317
O13 1.320 0.477 5.381
C14 1.277 1.155 2.760
C15 1.184 1.462 1.410
O16 -1.126 -0.554 -1.561
C17 -2.342 0.017 -2.019
H18 -0.209 -2.720 -2.317
H19 1.193 -3.360 -3.212
H20 1.231 -3.284 -1.438
H21 2.093 -0.020 -1.243
H22 1.014 -1.202 -0.465
H23 0.529 0.015 -3.513
H24 -0.931 2.056 -1.026
H25 0.817 2.126 -1.063
H26 -1.934 0.310 0.777
H27 -1.790 -0.229 3.196
H28 2.160 1.380 3.336
H29 2.019 1.943 0.919
H30 -3.066 -0.792 -2.046
H31 -2.708 0.791 -1.340
H32 -2.227 0.442 -3.014

## COc1ccc(-c2ccc(C(C)C)[nH]2)cc1

atom x y z
C1 -3.859 -3.578 2.450
O2 -2.502 -3.510 2.839
C3 -1.736 -2.566 2.227
C4 -0.398 -2.515 2.630
C5 0.463 -1.596 2.064
C6 0.022 -0.689 1.090
C7 0.944 0.286 0.518
C8 2.096 0.846 1.025
C9 2.590 1.765 0.058
C10 1.735 1.743 -1.018
C11 1.775 2.487 -2.315
C12 0.534 3.361 -2.503
C13 1.953 1.543 -3.504
N14 0.737 0.850 -0.720
C15 -1.315 -0.750 0.707
C16 -2.195 -1.682 1.259
H17 -3.955 -3.818 1.388
H18 -4.300 -4.374 3.040
H19 -4.378 -2.641 2.657
H20 -0.057 -3.215 3.379
H21 1.501 -1.584 2.368
H22 2.513 0.644 1.996
H23 3.469 2.381 0.141
H24 2.648 3.139 -2.260
H25 0.409 4.048 -1.667
H26 0.608 3.940 -3.424
H27 -0.366 2.747 -2.571
H28 2.035 2.107 -4.433
H29 1.099 0.871 -3.600
H30 2.848 0.934 -3.388
H31 0.015 0.563 -1.355
H32 -1.705 -0.044 -0.015
H33 -3.225 -1.688 0.937

## CS[C@H](Cc1ccccc1)N=O

atom x y z
C1 -3.628 0.751 1.822
S2 -2.298 -0.397 2.214
C3 -1.130 0.033 0.912
C4 0.017 -0.967 0.895
C5 0.990 -0.662 -0.215
C6 0.806 -1.213 -1.481
C7 1.669 -0.899 -2.525
C8 2.729 -0.025 -2.311
C9 2.922 0.529 -1.050
C10 2.056 0.213 -0.008
N11 -0.608 1.366 1.325
O12 -1.132 2.283 0.736
H13 -4.408 0.574 2.558
H14 -4.019 0.561 0.826
H15 -3.291 1.783 1.898
H16 -1.637 0.122 -0.050
H17 0.516 -0.932 1.864
H18 -0.401 -1.965 0.769
H19 -0.017 -1.897 -1.650
H20 1.516 -1.337 -3.501
H21 3.401 0.222 -3.120
H22 3.744 1.209 -0.876
H23 2.204 0.649 0.970

## C=CCc1ccc(CCl)s1

atom x y z
C1 0.731 -1.118 -3.339
C2 1.219 -0.443 -2.300
C3 1.412 -1.033 -0.933
C4 0.625 -0.310 0.121
C5 1.083 0.260 1.276
C6 0.052 0.860 2.047
C7 -1.179 0.742 1.466
C8 -2.474 1.239 1.987
Cl9 -3.449 -0.068 2.751
S10 -1.077 -0.104 -0.030
H11 0.447 -2.158 -3.246
H12 0.601 -0.648 -4.303
H13 1.486 0.601 -2.412
H14 1.135 -2.089 -0.954
H15 2.464 -0.979 -0.646
H16 2.126 0.248 1.558
H17 0.207 1.359 2.992
H18 -3.101 1.656 1.206
H19 -2.308 1.986 2.757

## CO[C@H]1CC[C@@H]1C=O

atom x y z
C1 -0.790 2.264 -0.271
O2 0.364 1.678 0.290
C3 0.549 0.374 -0.157
C4 1.745 -0.367 0.431
C5 0.879 -1.646 0.431
C6 -0.382 -0.759 0.401
C7 -1.529 -1.162 -0.466
O8 -1.405 -1.835 -1.463
H9 -1.694 1.722 0.029
H10 -0.850 3.283 0.097
H11 -0.735 2.273 -1.363
H12 0.544 0.326 -1.253
H13 2.673 -0.362 -0.136
H14 1.926 -0.013 1.444
H15 0.979 -2.326 1.271
H16 0.964 -2.198 -0.502
H17 -0.716 -0.476 1.400
H18 -2.525 -0.776 -0.183